# Vibrations, calculated (isolated molecules, harmonic)

## S/C=C/C=C\c1ccco1, C8H8OS

Vibrational wavenumbers, cm⁻¹: 46, 78, 115, 146, 198, 240, 285, 302, 396, 478, 583, 604, 673, 741, 743, 766, 817, 826, 839, 879, 900, 939, 951, 962, 997, 1032, 1097, 1108, 1185, 1228, 1241, 1286, 1310, 1326, 1427, 1430, 1523, 1584, 1637, 1672, 2704, 3154, 3171, 3185, 3207, 3258, 3269, 3292
Zero-point energy: 85.5 kcal/mol
Entropy at 298.15 K (vibrations below 60 cm^-1 counted as 60): 411.4 J/(mol K)
Rotational constants (GHz): 2.986, 0.471, 0.407

## S/C=C\C=C\c1ccco1, C8H8OS

Vibrational wavenumbers, cm⁻¹: 30, 64, 73, 125, 170, 173, 311, 318, 418, 470, 598, 604, 671, 718, 747, 750, 777, 810, 866, 879, 899, 930, 948, 984, 990, 1032, 1096, 1118, 1187, 1206, 1246, 1297, 1300, 1327, 1384, 1428, 1522, 1587, 1639, 1680, 2732, 3162, 3168, 3174, 3211, 3258, 3269, 3293
Zero-point energy: 85.3 kcal/mol
Entropy at 298.15 K (vibrations below 60 cm^-1 counted as 60): 420.4 J/(mol K)
Rotational constants (GHz): 3.420, 0.444, 0.393

## [SiH3]/C=C\C=C/[C@@H]1CO1, C6H10OSi

Vibrational wavenumbers, cm⁻¹: 29, 40, 65, 109, 164, 237, 326, 339, 428, 501, 610, 662, 688, 746, 770, 813, 845, 850, 948, 952, 964, 971, 984, 1016, 1021, 1092, 1145, 1159, 1175, 1232, 1280, 1286, 1358, 1400, 1468, 1526, 1604, 1689, 2243, 2246, 2262, 3108, 3138, 3149, 3160, 3170, 3178, 3205
Zero-point energy: 87.7 kcal/mol
Entropy at 298.15 K (vibrations below 60 cm^-1 counted as 60): 409.7 J/(mol K)
Rotational constants (GHz): 7.037, 0.559, 0.540

## [SiH3]/C=C\C=C\[C@@H]1CO1, C6H10OSi

Vibrational wavenumbers, cm⁻¹: 32, 50, 91, 127, 176, 195, 320, 377, 391, 469, 544, 648, 653, 765, 775, 830, 864, 876, 951, 961, 964, 970, 978, 1027, 1080, 1098, 1154, 1164, 1189, 1238, 1273, 1281, 1330, 1390, 1437, 1527, 1617, 1700, 2246, 2254, 2256, 3110, 3120, 3140, 3142, 3155, 3165, 3206
Zero-point energy: 87.6 kcal/mol
Entropy at 298.15 K (vibrations below 60 cm^-1 counted as 60): 408.5 J/(mol K)
Rotational constants (GHz): 5.706, 0.542, 0.515

## [SiH3]/C=C/C=C/CCl, C5H9ClSi

Vibrational wavenumbers, cm⁻¹: 48, 76, 109, 120, 188, 232, 253, 337, 442, 473, 640, 652, 725, 802, 816, 874, 924, 947, 955, 975, 975, 1030, 1102, 1141, 1173, 1244, 1280, 1319, 1329, 1349, 1491, 1626, 1698, 2246, 2250, 2255, 3090, 3122, 3136, 3149, 3151, 3168
Zero-point energy: 75.6 kcal/mol
Entropy at 298.15 K (vibrations below 60 cm^-1 counted as 60): 402.8 J/(mol K)
Rotational constants (GHz): 8.957, 0.421, 0.415